Calculated positions (Å), a relaxed molecule. Atoms in the order of the SMILES, hydrogens last

atom,x (Å),y (Å),z (Å)
O1,-0.891,-1.374,2.842
P2,-1.513,-1.063,1.566
O3,-2.449,0.199,1.541
O4,-2.425,-2.172,0.927
O5,-0.505,-0.761,0.379
C6,0.649,-0.063,0.647
C7,1.320,0.530,-0.329
O8,0.861,0.461,-1.629
C9,1.487,1.272,-2.505
F10,1.365,2.557,-2.174
F11,2.794,1.014,-2.583
F12,0.946,1.083,-3.688
H13,-2.808,0.389,2.412
H14,-2.077,-3.055,1.078
H15,1.000,-0.062,1.666
H16,2.249,1.046,-0.149

Bonds of each atom but hydrogen, with their lengths:
O1: P2 1.453
P2: O1 1.453, O3 1.571, O4 1.572, O5 1.586
O3: P2 1.571, H13 0.961
O4: P2 1.572, H14 0.961
O5: P2 1.586, C6 1.375
C6: O5 1.375, C7 1.325, H15 1.078
C7: C6 1.325, O8 1.380, H16 1.078
O8: C7 1.380, C9 1.348
C9: O8 1.348, F10 1.333, F11 1.335, F12 1.314
F10: C9 1.333
F11: C9 1.335
F12: C9 1.314

Double bonds: O1=P2, C6=C7

SMILES: O=P(O)(O)O/C=C\OC(F)(F)F